One bond to hydrogen stretched or pressed, calculated positions (Å) and forces (eV/Å, ±0.009). Atoms in the order of the SMILES, hydrogens last

| molecule | bond | relaxed length (Å) | length (Å) | force on H, away from its neighbour (eV/Å) | energy above the relaxed shape (eV) |
| --- | --- | --- | --- | --- | --- |
| CC(=O)SCF | C5–H11 | 1.08 | 1.00 | 3.78 | 0.15 |
| C=C/C=C\C=C\C(=O)OC | C10–H19 | 1.08 | 1.20 | -2.66 | 0.16 |

CC(=O)SCF

| atom | x (Å) | y (Å) | z (Å) | Fx (eV/Å) | Fy (eV/Å) | Fz (eV/Å) |
| --- | --- | --- | --- | --- | --- | --- |
| C1 | -0.90 | -1.42 | -1.13 | -0.01 | 0.00 | -0.02 |
| C2 | -0.28 | -0.62 | -0.02 | 0.00 | -0.01 | 0.05 |
| O3 | 0.00 | -1.05 | 1.06 | 0.00 | 0.01 | -0.03 |
| S4 | 0.03 | 1.09 | -0.50 | -0.01 | -0.04 | 0.00 |
| C5 | 0.87 | 1.64 | 0.99 | 0.54 | -3.56 | -0.34 |
| F6 | 2.23 | 1.44 | 0.90 | 0.10 | -0.04 | -0.01 |
| H7 | -0.16 | -1.57 | -1.92 | 0.01 | 0.00 | -0.01 |
| H8 | -1.74 | -0.88 | -1.56 | 0.00 | 0.00 | 0.00 |
| H9 | -1.22 | -2.38 | -0.74 | 0.00 | 0.00 | 0.01 |
| H10 | 0.48 | 1.07 | 1.83 | 0.00 | -0.07 | -0.01 |
| H11 | 0.70 | 2.62 | 1.08 | -0.63 | 3.71 | 0.36 |

C=C/C=C\C=C\C(=O)OC

| atom | x (Å) | y (Å) | z (Å) | Fx (eV/Å) | Fy (eV/Å) | Fz (eV/Å) |
| --- | --- | --- | --- | --- | --- | --- |
| C1 | 0.53 | 3.77 | -2.41 | 0.00 | -0.03 | 0.02 |
| C2 | 0.41 | 2.66 | -1.66 | 0.00 | 0.01 | -0.01 |
| C3 | 1.32 | 2.35 | -0.58 | 0.00 | 0.01 | 0.00 |
| C4 | 1.27 | 1.27 | 0.22 | 0.02 | 0.00 | 0.01 |
| C5 | 0.30 | 0.20 | 0.13 | -0.03 | -0.01 | -0.02 |
| C6 | 0.30 | -0.86 | 0.95 | -0.01 | -0.01 | 0.00 |
| C7 | -0.72 | -1.91 | 0.80 | 0.00 | 0.04 | -0.03 |
| O8 | -1.60 | -1.93 | -0.03 | -0.01 | 0.01 | -0.01 |
| O9 | -0.55 | -2.89 | 1.71 | -0.09 | -0.15 | -0.03 |
| C10 | -1.51 | -3.95 | 1.63 | 0.26 | -1.01 | -2.15 |
| H11 | -0.15 | 3.98 | -3.22 | 0.00 | 0.00 | 0.00 |
| H12 | 1.32 | 4.48 | -2.22 | 0.00 | 0.01 | 0.00 |
| H13 | -0.39 | 1.96 | -1.88 | 0.00 | 0.01 | 0.00 |
| H14 | 2.10 | 3.08 | -0.40 | 0.00 | 0.00 | 0.00 |
| H15 | 2.02 | 1.17 | 1.00 | 0.00 | 0.00 | 0.00 |
| H16 | -0.47 | 0.24 | -0.63 | 0.01 | 0.00 | 0.01 |
| H17 | 1.03 | -0.99 | 1.74 | 0.01 | 0.00 | 0.01 |
| H18 | -1.25 | -4.64 | 2.42 | 0.02 | -0.04 | -0.07 |
| H19 | -1.44 | -4.48 | 0.56 | -0.18 | 1.17 | 2.38 |
| H20 | -2.51 | -3.56 | 1.77 | -0.02 | -0.02 | -0.10 |